## Reaction enthalpies from bond strengths, calculated (isolated molecules, 298.15 K, bond dissociation enthalpies in kJ/mol, ±2 kJ/mol)

COCOC(=O)CCl + Cl → O=C(Cl)CCl + COCO; broken C-O in COCOC(=O)CCl 398, Cl-H in Cl 431; formed C-Cl in O=C(Cl)CCl 345, O-H in COCO 439; ΔH 829 - 784 = 45 kJ/mol